Conformers (computed, gas phase, atoms numbered as in the SMILES, hydrogens last, from a machine-learned potential, ±0.1 kcal/mol)

**C1C[C@H]2CSCN[C@H]2O1**

| conformer | shape | ΔE (kcal/mol) |
| --- | --- | --- |
| 1 | C2 on C3 axial; O9 on C8 equatorial | 0.00 |
| 2 | differs in other angles | 0.95 |
| 3 | differs in other angles | 1.49 |
| 4 | differs in other angles | 1.99 |
| 5 | differs in other angles | 2.92 |

**C1C[C@H]2CSCN[C@@H]2O1**

| conformer | shape | ΔE (kcal/mol) |
| --- | --- | --- |
| 1 | C2 on C3 equatorial; O9 on C8 equatorial | 0.00 |
| 2 | C2 on C3 equatorial; O9 on C8 equatorial | 2.83 |
| 3 | differs in other angles | 4.23 |

**N#C[C@H](CCCO)c1ccc(F)cc1**

| conformer | shape | ΔE (kcal/mol) |
| --- | --- | --- |
| 1 | C2-C3-C4-C5 51°; C3-C4-C5-C6 62°; C4-C5-C6-O7 -66°; C5-C6-O7-H22 -61°; C2-C3-C8-C9 36° | 0.00 |
| 2 | C2-C3-C4-C5 175°; C3-C4-C5-C6 -76°; C4-C5-C6-O7 67°; C5-C6-O7-H22 179°; C2-C3-C8-C9 -140° | 0.08 |
| 3 | C2-C3-C4-C5 59°; C3-C4-C5-C6 177°; C4-C5-C6-O7 -62°; C5-C6-O7-H22 180°; C2-C3-C8-C9 -155° | 0.20 |
| 4 | C2-C3-C4-C5 -62°; C3-C4-C5-C6 -177°; C4-C5-C6-O7 -60°; C5-C6-O7-H22 -176°; C2-C3-C8-C9 21° | 0.73 |
| 5 | C2-C3-C4-C5 179°; C3-C4-C5-C6 -61°; C4-C5-C6-O7 -53°; C5-C6-O7-H22 -174°; C2-C3-C8-C9 -126° | 1.12 |

**C=C[C@H](S)OC(C)=N**

| conformer | shape | ΔE (kcal/mol) |
| --- | --- | --- |
| 1 | C1-C2-C3-S4 118°; C2-C3-S4-H13 162°; C2-C3-O5-C6 -163°; C3-O5-C6-C7 -178° | 0.00 |
| 2 | C1-C2-C3-S4 -113°; C2-C3-S4-H13 171°; C2-C3-O5-C6 -164°; C3-O5-C6-C7 -179° | 0.68 |
| 3 | C1-C2-C3-S4 117°; C2-C3-S4-H13 -49°; C2-C3-O5-C6 -94°; C3-O5-C6-C7 178° | 2.21 |
| 4 | C1-C2-C3-S4 -124°; C2-C3-S4-H13 -50°; C2-C3-O5-C6 -90°; C3-O5-C6-C7 178° | 2.74 |
| 5 | C1-C2-C3-S4 -120°; C2-C3-S4-H13 -56°; C2-C3-O5-C6 65°; C3-O5-C6-C7 178° | 3.02 |

**CC(=O)NC[C@H](Br)[N+](=O)[O-]**

| conformer | shape | ΔE (kcal/mol) |
| --- | --- | --- |
| 1 | C1-C2-N4-C5 -178°; C2-N4-C5-C6 75°; N4-C5-C6-Br7 177°; C5-C6-N8-O9 -145° | 0.00 |
| 2 | C1-C2-N4-C5 178°; C2-N4-C5-C6 -71°; N4-C5-C6-Br7 -64°; C5-C6-N8-O9 -140° | 1.75 |
| 3 | C1-C2-N4-C5 174°; C2-N4-C5-C6 -110°; N4-C5-C6-Br7 48°; C5-C6-N8-O9 33° | 2.00 |
| 4 | C1-C2-N4-C5 178°; C2-N4-C5-C6 -113°; N4-C5-C6-Br7 49°; C5-C6-N8-O9 34°; hydrogen bond N4-H···O9 2.29 Å | 2.13 |
| 5 | C1-C2-N4-C5 -170°; C2-N4-C5-C6 97°; N4-C5-C6-Br7 60°; C5-C6-N8-O9 -92° | 2.84 |

**O=C(O)c1cccc(OCO)c1**

| conformer | shape | ΔE (kcal/mol) |
| --- | --- | --- |
| 1 | O1-C2-O3-H13 0°; O1-C2-C4-C5 178°; C7-C8-O9-C10 -172°; C8-O9-C10-O11 -73°; O9-C10-O11-H19 -65° | 0.00 |
| 2 | O1-C2-O3-H13 0°; O1-C2-C4-C5 1°; C7-C8-O9-C10 171°; C8-O9-C10-O11 73°; O9-C10-O11-H19 65° | 0.03 |
| 3 | O1-C2-O3-H13 0°; O1-C2-C4-C5 1°; C7-C8-O9-C10 11°; C8-O9-C10-O11 -74°; O9-C10-O11-H19 -64° | 0.08 |
| 4 | O1-C2-O3-H13 0°; O1-C2-C4-C5 -179°; C7-C8-O9-C10 11°; C8-O9-C10-O11 -74°; O9-C10-O11-H19 -65° | 0.08 |
| 5 | O1-C2-O3-H13 0°; O1-C2-C4-C5 -179°; C7-C8-O9-C10 175°; C8-O9-C10-O11 -74°; O9-C10-O11-H19 76° | 0.95 |